Calculated positions (Å), a relaxed molecule. Atoms in the order of the SMILES, hydrogens last

N#Cc1ccc(CC=C=CCN)cc1

N1: at (-3.709, 3.539, 3.986)
C2: at (-2.983, 2.837, 3.419)
C3: at (-2.081, 1.968, 2.720)
C4: at (-1.411, 2.426, 1.582)
C5: at (-0.538, 1.583, 0.915)
C6: at (-0.313, 0.281, 1.368)
C7: at (0.628, -0.625, 0.615)
C8: at (0.044, -1.054, -0.709)
C9: at (0.574, -0.759, -1.870)
C10: at (1.122, -0.483, -3.025)
C11: at (2.126, -1.377, -3.720)
N12: at (2.509, -2.592, -3.023)
C13: at (-0.989, -0.164, 2.500)
C14: at (-1.871, 0.667, 3.178)
H15: at (-1.578, 3.434, 1.235)
H16: at (-0.025, 1.933, 0.029)
H17: at (1.574, -0.114, 0.437)
H18: at (0.839, -1.507, 1.224)
H19: at (-0.886, -1.612, -0.677)
H20: at (0.845, 0.435, -3.534)
H21: at (1.724, -1.654, -4.696)
H22: at (3.028, -0.796, -3.921)
H23: at (2.899, -2.359, -2.119)
H24: at (1.688, -3.153, -2.836)
H25: at (-0.822, -1.170, 2.862)
H26: at (-2.392, 0.319, 4.058)

Bonds of each atom but hydrogen, with their lengths:
N1: C2 1.158
C2: N1 1.158, C3 1.434
C3: C2 1.434, C4 1.398, C14 1.395
C4: C3 1.398, C5 1.385, H15 1.079
C5: C4 1.385, C6 1.397, H16 1.082
C6: C5 1.397, C7 1.508, C13 1.392
C7: C6 1.508, C8 1.509, H17 1.090, H18 1.092
C8: C7 1.509, C9 1.310, H19 1.085
C9: C8 1.310, C10 1.308
C10: C9 1.308, C11 1.513, H20 1.086
C11: C10 1.513, N12 1.452, H21 1.091, H22 1.092
N12: C11 1.452, H23 1.012, H24 1.012
C13: C6 1.392, C14 1.389, H25 1.082
C14: C3 1.395, C13 1.389, H26 1.080

Angles: N1–C2–C3 180°, C2–C3–C4 120°, C2–C3–C14 120°, C4–C3–C14 120°, C3–C4–C5 120°, C4–C5–C6 121°, C5–C6–C7 120°, C5–C6–C13 119°, C7–C6–C13 121°, C6–C7–C8 112°, C7–C8–C9 124°, C8–C9–C10 179°, C9–C10–C11 124°, C10–C11–N12 117°, C6–C13–C14 121°, C3–C14–C13 120°